Isomers, computed (isolated molecules, 298.15 K)

**C6H11NO4 (±0.9 kJ/mol)**

| isomer | ΔH relative to the lowest isomer listed (kJ/mol) |
| --- | --- |
| C[C@H]1NC[C@]1(O)C(=O)OCO | 0 |
| C[C@H]1NC[C@@]1(O)C(=O)OCO | 4 |

**C7H12N2O2 (±2 kJ/mol)**

| isomer | ΔH relative to the lowest isomer listed (kJ/mol) |
| --- | --- |
| C/N=C(/CC(C)=O)CC(N)=O | 0 |
| CC(=O)/C(=N/O)[C@H]1CCCN1 | 184 |

**C6H8OS2 (±0.8 kJ/mol)**

| isomer | ΔH relative to the lowest isomer listed (kJ/mol) |
| --- | --- |
| C=C/C=C(\S)C(=O)SC | 0 |
| C=C/C=C(/S)C(=O)SC | 16 |

**C9H13F3 (±0.9 kJ/mol)**

| isomer | ΔH relative to the lowest isomer listed (kJ/mol) |
| --- | --- |
| FC(F)(F)[C@H]1CC[C@@H]2CCC[C@@H]21 | 0 |
| FC(F)(F)[C@H]1CC[C@H]2CCC[C@H]21 | 8 |
| FC(F)(F)[C@H]1CC[C@H]2CCC[C@@H]21 | 35 |
| FC(F)(F)[C@H]1CC[C@@H]2CCC[C@H]21 | 41 |

**C4H5NO3S (±0.8 kJ/mol)**

| isomer | ΔH relative to the lowest isomer listed (kJ/mol) |
| --- | --- |
| O=C[C@H](S)/C=C/[N+](=O)[O-] | 0 |
| O=C[C@H](S)/C=C\[N+](=O)[O-] | 1 |

**C12H12F3NO (±1.1 kJ/mol)**

| isomer | ΔH relative to the lowest isomer listed (kJ/mol) |
| --- | --- |
| C=C[C@H](O/C=C\c1ccc(N)cc1)C(F)(F)F | 0 |
| C=C[C@H](O/C=C/c1ccc(N)cc1)C(F)(F)F | 6 |